Bond strengths (computed, isolated molecules, 298.15 K, from a machine-learned potential, ±0.5 kcal/mol)

CC(C)c1cscc1C#N:

{"bond": "C-C", "radicals_formed": "methyl radical, [CH3] + C[CH]c1cscc1C#N", "bond_dissociation_enthalpy_kcal_per_mol": 76.9}
{"bond": "C-C", "radicals_formed": "isopropyl radical, C[CH]C + N#Cc1[c]csc1", "bond_dissociation_enthalpy_kcal_per_mol": 106.5}
{"bond": "C-C", "radicals_formed": "CC(C)c1[c]csc1 + [C]#N", "bond_dissociation_enthalpy_kcal_per_mol": 136.5}
{"bond": "C-H", "radicals_formed": "[CH2]C(C)c1cscc1C#N + hydrogen atom, [H]", "bond_dissociation_enthalpy_kcal_per_mol": 101.5}
{"bond": "C-H", "radicals_formed": "C[C](C)c1cscc1C#N + hydrogen atom, [H]", "bond_dissociation_enthalpy_kcal_per_mol": 88.2}
{"bond": "C-H", "radicals_formed": "CC(C)c1[c]scc1C#N + hydrogen atom, [H]", "bond_dissociation_enthalpy_kcal_per_mol": 117.6}
{"bond": "C-H", "radicals_formed": "CC(C)c1cs[c]c1C#N + hydrogen atom, [H]", "bond_dissociation_enthalpy_kcal_per_mol": 119.0}

CC(C)c1cscc1C(=O)O:

{"bond": "C-C", "radicals_formed": "methyl radical, [CH3] + C[CH]c1cscc1C(=O)O", "bond_dissociation_enthalpy_kcal_per_mol": 77.1}
{"bond": "C-C", "radicals_formed": "isopropyl radical, C[CH]C + O=C(O)c1[c]csc1", "bond_dissociation_enthalpy_kcal_per_mol": 105.1}
{"bond": "C-C", "radicals_formed": "CC(C)c1[c]csc1 + O=[C]O", "bond_dissociation_enthalpy_kcal_per_mol": 109.1}
{"bond": "C-O", "radicals_formed": "CC(C)c1cscc1[C]=O + hydroxyl radical, [OH]", "bond_dissociation_enthalpy_kcal_per_mol": 108.6}
{"bond": "C-H", "radicals_formed": "[CH2]C(C)c1cscc1C(=O)O + hydrogen atom, [H]", "bond_dissociation_enthalpy_kcal_per_mol": 102.1}
{"bond": "C-H", "radicals_formed": "C[C](C)c1cscc1C(=O)O + hydrogen atom, [H]", "bond_dissociation_enthalpy_kcal_per_mol": 91.0}
{"bond": "C-H", "radicals_formed": "CC(C)c1[c]scc1C(=O)O + hydrogen atom, [H]", "bond_dissociation_enthalpy_kcal_per_mol": 117.6}
{"bond": "C-H", "radicals_formed": "CC(C)c1cs[c]c1C(=O)O + hydrogen atom, [H]", "bond_dissociation_enthalpy_kcal_per_mol": 118.5}
{"bond": "O-H", "radicals_formed": "CC(C)c1cscc1C([O])=O + hydrogen atom, [H]", "bond_dissociation_enthalpy_kcal_per_mol": 109.5}

CC(C)c1cscc1C(N)=O:

{"bond": "C-C", "radicals_formed": "methyl radical, [CH3] + C[CH]c1cscc1C(N)=O", "bond_dissociation_enthalpy_kcal_per_mol": 77.3}
{"bond": "C-C", "radicals_formed": "isopropyl radical, C[CH]C + NC(=O)c1[c]csc1", "bond_dissociation_enthalpy_kcal_per_mol": 102.4}
{"bond": "C-C", "radicals_formed": "CC(C)c1[c]csc1 + N[C]=O", "bond_dissociation_enthalpy_kcal_per_mol": 102.6}
{"bond": "C-N", "radicals_formed": "CC(C)c1cscc1[C]=O + amino radical, [NH2]", "bond_dissociation_enthalpy_kcal_per_mol": 96.9}
{"bond": "C-H", "radicals_formed": "[CH2]C(C)c1cscc1C(N)=O + hydrogen atom, [H]", "bond_dissociation_enthalpy_kcal_per_mol": 101.5}
{"bond": "C-H", "radicals_formed": "C[C](C)c1cscc1C(N)=O + hydrogen atom, [H]", "bond_dissociation_enthalpy_kcal_per_mol": 89.6}
{"bond": "C-H", "radicals_formed": "CC(C)c1[c]scc1C(N)=O + hydrogen atom, [H]", "bond_dissociation_enthalpy_kcal_per_mol": 117.4}
{"bond": "C-H", "radicals_formed": "CC(C)c1cs[c]c1C(N)=O + hydrogen atom, [H]", "bond_dissociation_enthalpy_kcal_per_mol": 116.4}
{"bond": "N-H", "radicals_formed": "CC(C)c1cscc1C([NH])=O + hydrogen atom, [H]", "bond_dissociation_enthalpy_kcal_per_mol": 109.9}

CC(C)c1cscc1Cc1ccccc1:

{"bond": "C-C", "radicals_formed": "methyl radical, [CH3] + C[CH]c1cscc1Cc1ccccc1", "bond_dissociation_enthalpy_kcal_per_mol": 76.7}
{"bond": "C-C", "radicals_formed": "isopropyl radical, C[CH]C + [c]1cscc1Cc1ccccc1", "bond_dissociation_enthalpy_kcal_per_mol": 104.1}
{"bond": "C-C", "radicals_formed": "CC(C)c1[c]csc1 + benzyl radical, [CH2]c1ccccc1", "bond_dissociation_enthalpy_kcal_per_mol": 93.7}
{"bond": "C-C", "radicals_formed": "[CH2]c1cscc1C(C)C + phenyl radical, [c]1ccccc1", "bond_dissociation_enthalpy_kcal_per_mol": 91.6}
{"bond": "C-H", "radicals_formed": "[CH2]C(C)c1cscc1Cc1ccccc1 + hydrogen atom, [H]", "bond_dissociation_enthalpy_kcal_per_mol": 101.5}
{"bond": "C-H", "radicals_formed": "C[C](C)c1cscc1Cc1ccccc1 + hydrogen atom, [H]", "bond_dissociation_enthalpy_kcal_per_mol": 89.6}
{"bond": "C-H", "radicals_formed": "CC(C)c1[c]scc1Cc1ccccc1 + hydrogen atom, [H]", "bond_dissociation_enthalpy_kcal_per_mol": 116.9}
{"bond": "C-H", "radicals_formed": "CC(C)c1cs[c]c1Cc1ccccc1 + hydrogen atom, [H]", "bond_dissociation_enthalpy_kcal_per_mol": 117.5}
{"bond": "C-H", "radicals_formed": "CC(C)c1cscc1[CH]c1ccccc1 + hydrogen atom, [H]", "bond_dissociation_enthalpy_kcal_per_mol": 83.2}
{"bond": "C-H", "radicals_formed": "CC(C)c1cscc1Cc1[c]cccc1 + hydrogen atom, [H]", "bond_dissociation_enthalpy_kcal_per_mol": 112.5}
{"bond": "C-H", "radicals_formed": "CC(C)c1cscc1Cc1c[c]ccc1 + hydrogen atom, [H]", "bond_dissociation_enthalpy_kcal_per_mol": 112.4}
{"bond": "C-H", "radicals_formed": "CC(C)c1cscc1Cc1cc[c]cc1 + hydrogen atom, [H]", "bond_dissociation_enthalpy_kcal_per_mol": 112.9}